Bond dissociation enthalpies (computed, gas phase, 298.15 K, from a machine-learned potential, ±0.6 kcal/mol):

CC(C)(C)n1ncnn1:

bond: radicals formed; bond dissociation enthalpy (kcal/mol)
C-H: CC(C)(C)n1n[c]nn1 + [H]; 120.9
C-H: [CH2]C(C)(C)n1ncnn1 + [H]; 103.8
C-N: C[C](C)C + C1=N[N]N=N1; 102.9
C-C: [CH3] + C[C](C)n1ncnn1; 83.1

CC(C)(C)n1nnc2ccc(O)cc21:

C-H: CC(C)(C)n1nnc2[c]cc(O)cc21 + [H]; 114.8
C-H: CC(C)(C)n1nnc2c[c]c(O)cc21 + [H]; 113.7
C-H: CC(C)(C)n1nnc2ccc(O)[c]c21 + [H]; 113.6
C-O: CC(C)(C)n1nnc2cc[c]cc21 + [OH]; 111.4
C-H: [CH2]C(C)(C)n1nnc2ccc(O)cc21 + [H]; 102.2
C-N: C[C](C)C + Oc1ccc2c(c1)[N]N=N2; 87.0
O-H: CC(C)(C)n1nnc2ccc([O])cc21 + [H]; 85.9
C-C: [CH3] + C[C](C)n1nnc2ccc(O)cc21; 84.2

CC(C)(C)n1nncc1Cl:

C-H: CC(C)(C)n1nn[c]c1Cl + [H]; 120.0
C-H: [CH2]C(C)(C)n1nncc1Cl + [H]; 102.3
C-Cl: CC(C)(C)n1[c]cnn1 + [Cl]; 97.9
C-N: C[C](C)C + ClC1=CN=N[N]1; 88.6
C-C: [CH3] + C[C](C)n1nncc1Cl; 85.0

CC(C)(C=Cc1cnnc(CN)n1)COCc1cccnc1:

C-H: CC(C)(C=Cc1cnnc(CN)n1)COCc1c[c]cnc1 + [H]; 113.5
C-C: [CH]=CC(C)(C)COCc1cccnc1 + NCc1n[c]cnn1; 113.5
C-H: CC(C)(C=Cc1cnnc(CN)n1)COCc1[c]ccnc1 + [H]; 112.5
C-H: CC(C)([C]=Cc1cnnc(CN)n1)COCc1cccnc1 + [H]; 108.7
C-H: CC(C)(C=Cc1[c]nnc(CN)n1)COCc1cccnc1 + [H]; 108.4
C-H: CC(C)(C=Cc1cnnc(CN)n1)COCc1cc[c]nc1 + [H]; 107.5
C-H: CC(C)(C=Cc1cnnc(CN)n1)COCc1[c]nccc1 + [H]; 107.1
C-H: CC(C)(C=[C]c1cnnc(CN)n1)COCc1cccnc1 + [H]; 103.5
C-H: [CH2]C(C)(C=Cc1cnnc(CN)n1)COCc1cccnc1 + [H]; 102.5
C-C: C[C](C)COCc1cccnc1 + [CH]=Cc1cnnc(CN)n1; 102.2
C-C: [CH2]OCC(C)(C)C=Cc1cnnc(CN)n1 + [c]1cccnc1; 101.6
N-H: CC(C)(C=Cc1cnnc(C[NH])n1)COCc1cccnc1 + [H]; 100.6
C-C: CC(C)(C=Cc1cnn[c]n1)COCc1cccnc1 + [CH2]N; 95.8
C-H: CC(C)([CH]OCc1cccnc1)C=Cc1cnnc(CN)n1 + [H]; 93.4
C-O: [CH2]C(C)(C)C=Cc1cnnc(CN)n1 + [O]Cc1cccnc1; 88.6
C-H: CC(C)(C=Cc1cnnc(CN)n1)CO[CH]c1cccnc1 + [H]; 82.3
C-N: [CH2]c1nncc(C=CC(C)(C)COCc2cccnc2)n1 + [NH2]; 78.2
C-H: CC(C)(C=Cc1cnnc([CH]N)n1)COCc1cccnc1 + [H]; 75.5
C-O: CC(C)(C=Cc1cnnc(CN)n1)C[O] + [CH2]c1cccnc1; 74.8
C-C: C[C](C)C=Cc1cnnc(CN)n1 + [CH2]OCc1cccnc1; 67.6
C-C: [CH3] + C[C](C=Cc1cnnc(CN)n1)COCc1cccnc1; 67.2

CC(C)(CBr)c1cnccc1NC(=O)NC1CCCC1:

C-H: CC(C)(CBr)c1cnc[c]c1NC(=O)NC1CCCC1 + [H]; 113.2
C-H: CC(C)(CBr)c1cn[c]cc1NC(=O)NC1CCCC1 + [H]; 105.4
C-H: CC(C)(CBr)c1[c]nccc1NC(=O)NC1CCCC1 + [H]; 104.5
N-H: CC(C)(CBr)c1cnccc1NC(=O)[N]C1CCCC1 + [H]; 100.3
C-N: CC(C)(CBr)c1[c]ccnc1 + [NH]C(=O)NC1CCCC1; 99.5
C-H: [CH2]C(C)(CBr)c1cnccc1NC(=O)NC1CCCC1 + [H]; 98.3
C-H: CC(C)(CBr)c1cnccc1NC(=O)NC1[CH]CCC1 + [H]; 96.7
C-N: CC(C)(CBr)c1cnccc1N[C]=O + [NH]C1CCCC1; 95.9
C-H: CC(C)(CBr)c1cnccc1NC(=O)NC1C[CH]CC1 + [H]; 95.8
C-H: CC(C)([CH]Br)c1cnccc1NC(=O)NC1CCCC1 + [H]; 94.4
C-H: CC(C)(CBr)c1cnccc1NC(=O)N[C]1CCCC1 + [H]; 91.9
N-H: CC(C)(CBr)c1cnccc1[N]C(=O)NC1CCCC1 + [H]; 90.6
C-C: C[C](C)CBr + O=C(Nc1[c]cncc1)NC1CCCC1; 89.4
C-N: CC(C)(CBr)c1cnccc1NC([NH])=O + [CH]1CCCC1; 88.9
C-N: CC(C)(CBr)c1cnccc1[NH] + O=[C]NC1CCCC1; 79.1
C-C: C[C](C)c1cnccc1NC(=O)NC1CCCC1 + [CH2]Br; 75.1
C-C: [CH3] + C[C](CBr)c1cnccc1NC(=O)NC1CCCC1; 74.3
C-Br: [CH2]C(C)(C)c1cnccc1NC(=O)NC1CCCC1 + [Br]; 67.4

CC(C)(CC#N)C12CCCC1SCN2:

C-C: [CH2]C(C)(C)C12CCCC1SCN2 + [C]#N; 121.1
C-H: [CH2]C(C)(CC#N)C12CCCC1SCN2 + [H]; 102.1
C-H: CC(C)(CC#N)C12C[CH]CC1SCN2 + [H]; 98.6
C-H: CC(C)(CC#N)C12CC[CH]C1SCN2 + [H]; 97.6
C-H: CC(C)(CC#N)C12[CH]CCC1SCN2 + [H]; 96.1
C-H: CC(C)(CC#N)C12CCC[C]1SCN2 + [H]; 95.7
N-H: CC(C)(CC#N)C12CCCC1SC[N]2 + [H]; 93.1
C-H: CC(C)([CH]C#N)C12CCCC1SCN2 + [H]; 93.1
C-H: CC(C)(CC#N)C12CCCC1S[CH]N2 + [H]; 89.7
C-C: [CH3] + C[C](CC#N)C12CCCC1SCN2; 86.7
C-C: C[C](C)CC#N + C1C[C]2NCSC2C1; 80.8
C-C: C[C](C)C12CCCC1SCN2 + [CH2]C#N; 79.8

CC(C)(CC(F)(F)F)c1ccccc1CC1CCC1C(F)F:

C-F: CC(C)(C[C](F)F)c1ccccc1CC1CCC1C(F)F + [F]; 127.2
C-F: CC(C)(CC(F)(F)F)c1ccccc1CC1CCC1[CH]F + [F]; 121.5
C-H: CC(C)(CC(F)(F)F)c1cc[c]cc1CC1CCC1C(F)F + [H]; 112.9
C-H: CC(C)(CC(F)(F)F)c1c[c]ccc1CC1CCC1C(F)F + [H]; 112.7
C-H: CC(C)(CC(F)(F)F)c1ccc[c]c1CC1CCC1C(F)F + [H]; 111.6
C-H: CC(C)(CC(F)(F)F)c1[c]cccc1CC1CCC1C(F)F + [H]; 109.6
C-H: [CH2]C(C)(CC(F)(F)F)c1ccccc1CC1CCC1C(F)F + [H]; 102.6
C-H: CC(C)(CC(F)(F)F)c1ccccc1CC1CCC1[C](F)F + [H]; 101.5
C-H: CC(C)(CC(F)(F)F)c1ccccc1CC1CC[C]1C(F)F + [H]; 101.2
C-H: CC(C)(CC(F)(F)F)c1ccccc1CC1C[CH]C1C(F)F + [H]; 101.2
C-H: CC(C)(CC(F)(F)F)c1ccccc1CC1[CH]CC1C(F)F + [H]; 101.0
C-C: CC(C)(CC(F)(F)F)c1ccccc1CC1[CH]CC1 + F[CH]F; 99.1
C-H: CC(C)([CH]C(F)(F)F)c1ccccc1CC1CCC1C(F)F + [H]; 98.4
C-C: [CH2]C(C)(C)c1ccccc1CC1CCC1C(F)F + F[C](F)F; 98.4
C-H: CC(C)(CC(F)(F)F)c1ccccc1C[C]1CCC1C(F)F + [H]; 97.5
C-C: CC(C)(CC(F)(F)F)c1[c]cccc1 + [CH2]C1CCC1C(F)F; 97.3
C-C: C[C](C)CC(F)(F)F + FC(F)C1CCC1Cc1[c]cccc1; 90.2
C-H: CC(C)(CC(F)(F)F)c1ccccc1[CH]C1CCC1C(F)F + [H]; 89.3
C-C: [CH2]c1ccccc1C(C)(C)CC(F)(F)F + FC(F)C1[CH]CC1; 79.7
C-C: [CH3] + C[C](CC(F)(F)F)c1ccccc1CC1CCC1C(F)F; 77.0
C-C: C[C](C)c1ccccc1CC1CCC1C(F)F + [CH2]C(F)(F)F; 76.6

CC(C)(CC(F)F)OC12CCCC1CCC(NN)C2:

C-F: CC(C)(C[CH]F)OC12CCCC1CCC(NN)C2 + [F]; 121.7
C-H: CC(C)(C[C](F)F)OC12CCCC1CCC(NN)C2 + [H]; 102.2
C-H: CC(C)([CH]C(F)F)OC12CCCC1CCC(NN)C2 + [H]; 102.0
C-H: [CH2]C(C)(CC(F)F)OC12CCCC1CCC(NN)C2 + [H]; 101.6
C-H: CC(C)(CC(F)F)OC12CCCC1C[CH]C(NN)C2 + [H]; 99.8
C-H: CC(C)(CC(F)F)OC12CCCC1[CH]CC(NN)C2 + [H]; 98.5
C-H: CC(C)(CC(F)F)OC12[CH]C(NN)CCC1CCC2 + [H]; 97.6
C-H: CC(C)(CC(F)F)OC12[CH]CCC1CCC(NN)C2 + [H]; 97.3
C-H: CC(C)(CC(F)F)OC12CC[CH]C1CCC(NN)C2 + [H]; 96.6
C-H: CC(C)(CC(F)F)OC12C[CH]CC1CCC(NN)C2 + [H]; 96.5
C-H: CC(C)(CC(F)F)OC12CCC[C]1CCC(NN)C2 + [H]; 95.5
C-C: [CH2]C(C)(C)OC12CCCC1CCC(NN)C2 + F[CH]F; 95.0
C-H: CC(C)(CC(F)F)OC12CCCC1CC[C](NN)C2 + [H]; 91.5
C-C: C[C](C)OC12CCCC1CCC(NN)C2 + [CH2]C(F)F; 84.9
C-C: [CH3] + C[C](CC(F)F)OC12CCCC1CCC(NN)C2; 81.8
N-H: CC(C)(CC(F)F)OC12CCCC1CCC(N[NH])C2 + [H]; 80.5
C-O: CC(C)([O])CC(F)F + NNC1CCC2CCC[C]2C1; 79.6
C-O: C[C](C)CC(F)F + NNC1CCC2CCCC2([O])C1; 79.3
N-H: CC(C)(CC(F)F)OC12CCCC1CCC([N]N)C2 + [H]; 78.7
C-N: CC(C)(CC(F)F)OC12C[CH]CCC1CCC2 + [NH]N; 67.0
N-N: CC(C)(CC(F)F)OC12CCCC1CCC([NH])C2 + [NH2]; 64.5